Bond strengths (computed, gas phase, 298.15 K, ±0.02 eV)

**C=CC=CC(=O)CCC=C**

bond	radicals formed	bond dissociation enthalpy (eV)
C-C	[CH]=C + [CH]=CC(=O)CCC=C	5.057
C-H	[CH]=CC=CC(=O)CCC=C + [H]	4.859
C-H	C=CC=[C]C(=O)CCC=C + [H]	4.821
C-H	[CH]=CCCC(=O)C=CC=C + [H]	4.810
C-H	C=[C]CCC(=O)C=CC=C + [H]	4.671
C-H	C=C[C]=CC(=O)CCC=C + [H]	4.392
C-C	[CH2]CC(=O)C=CC=C + [CH]=C	4.344
C-H	C=[C]C=CC(=O)CCC=C + [H]	4.252
C-C	[CH]=CC=C + C=CCC[C]=O	4.224
C-H	C=CC=CC(=O)[CH]CC=C + [H]	3.961
C-H	C=C[CH]CC(=O)C=CC=C + [H]	3.716
C-C	C=CC=C[C]=O + [CH2]CC=C	3.634
C-C	[CH2]C(=O)C=CC=C + [CH2]C=C	2.993

**O=[N+]([O-])c1ccc(O)cn1**

bond	radicals formed	bond dissociation enthalpy (eV)
C-H	O=[N+]([O-])c1[c]cc(O)cn1 + [H]	4.989
C-H	O=[N+]([O-])c1c[c]c(O)cn1 + [H]	4.950
C-O	O=[N+]([O-])c1cc[c]cn1 + [OH]	4.896
C-H	O=[N+]([O-])c1ccc(O)[c]n1 + [H]	4.672
O-H	[O]c1ccc([N+](=O)[O-])nc1 + [H]	3.966
C-N	O=[N+][O-] + Oc1cc[c]nc1	2.946

**C#C[SiH2]CC(C)(C)C**

bond	radicals formed	bond dissociation enthalpy (eV)
C-H	[C]#C[SiH2]CC(C)(C)C + [H]	5.695
C-Si	[C]#C + CC(C)(C)C[SiH2]	5.585
C-H	C#C[SiH2]CC([CH2])(C)C + [H]	4.444
C-H	C#C[SiH2][CH]C(C)(C)C + [H]	4.216
Si-H	C#C[SiH]CC(C)(C)C + [H]	3.963
C-Si	C#C[SiH2] + [CH2]C(C)(C)C	3.740
C-C	C#C[SiH2]C[C](C)C + [CH3]	3.672
C-C	C#C[SiH2][CH2] + C[C](C)C	3.628